Conformers of C=C[C@H]1[C@@H](F)N1/C=N/O, calculated (isolated molecules, atoms numbered as in the SMILES, hydrogens last, ±0.4 kJ/mol)

{"conformer": "1", "shape": "C1-C2-C3-C4 149°; C4-N6-C7-N8 -102°; C7-N8-O9-H16 178°", "energy_above_the_lowest_kj_per_mol": 0.00}
{"conformer": "2", "shape": "C1-C2-C3-C4 147°; C4-N6-C7-N8 32°; C7-N8-O9-H16 -178°", "energy_above_the_lowest_kj_per_mol": 2.07}
{"conformer": "3", "shape": "C1-C2-C3-C4 -73°; C4-N6-C7-N8 -103°; C7-N8-O9-H16 178°", "energy_above_the_lowest_kj_per_mol": 3.60}

16
C=C[C@H]1[C@@H](F)N1/C=N/O conformer 1, 0.00 kJ/mol
C 1.8193 1.8687 -1.1675
C 0.5409 1.5732 -0.9397
C 0.1248 0.6442 0.1250
C -1.1764 0.7985 0.8166
F -1.9986 1.8227 0.4910
N -1.0393 -0.2183 -0.1746
C -1.0178 -1.5508 0.2446
N 0.0808 -2.1895 0.3161
O -0.1660 -3.5253 0.6748
H 2.1032 2.5596 -1.9468
H 2.6115 1.4237 -0.5804
H -0.2498 2.0145 -1.5313
H 0.9181 0.1801 0.6983
H -1.2875 0.5145 1.8546
H -1.9782 -2.0118 0.4502
H 0.7151 -3.9040 0.6692

16
C=C[C@H]1[C@@H](F)N1/C=N/O conformer 2, 2.07 kJ/mol
C -0.0165 -1.6351 -2.6087
C 0.0464 -1.5975 -1.2786
C -0.3230 -0.4032 -0.5029
C -0.9300 -0.5045 0.8464
F -1.1836 -1.7288 1.3643
N 0.4449 -0.1600 0.7526
C 0.8335 1.1509 1.0441
N 0.2119 1.8378 1.9173
O 0.8469 3.0790 2.0876
H 0.2432 -2.5287 -3.1558
H -0.3324 -0.7735 -3.1815
H 0.3628 -2.4601 -0.7078
H -0.5958 0.4785 -1.0731
H -1.6342 0.2347 1.1983
H 1.7095 1.5227 0.5238
H 0.3163 3.4880 2.7740

16
C=C[C@H]1[C@@H](F)N1/C=N/O conformer 3, 3.60 kJ/mol
C 2.2736 0.4153 -1.2228
C 1.2160 1.2007 -1.0383
C -0.0616 0.7506 -0.4408
C -1.0096 -0.1178 -1.1862
F -0.7183 -0.5278 -2.4382
N -0.2046 -0.6796 -0.1474
C -0.8339 -1.0733 1.0357
N -0.7541 -0.3548 2.0831
O -1.3920 -1.0023 3.1546
H 3.1761 0.8003 -1.6730
H 2.2476 -0.6240 -0.9299
H 1.2445 2.2413 -1.3360
H -0.5196 1.4228 0.2754
H -2.0774 -0.0280 -1.0355
H -1.3410 -2.0324 1.0201
H -1.2457 -0.3909 3.8791